Computed bond strengths of NCSc1nnon1 (gas phase, 298.15 K, some bonds left out, ±0.5 kcal/mol)

{"bond": "N-H", "radicals_formed": "[NH]CSc1nnon1 + [H] (hydrogen atom)", "bond_dissociation_enthalpy_kcal_per_mol": 103.0}
{"bond": "C-S", "radicals_formed": "NC[S] + [c]1nnon1", "bond_dissociation_enthalpy_kcal_per_mol": 98.1}
{"bond": "C-H", "radicals_formed": "N[CH]Sc1nnon1 + [H] (hydrogen atom)", "bond_dissociation_enthalpy_kcal_per_mol": 91.3}
{"bond": "C-N", "radicals_formed": "[NH2] (amino radical) + [CH2]Sc1nnon1", "bond_dissociation_enthalpy_kcal_per_mol": 82.9}